# Geometry (computed, isolated molecules, Å, at the energy minimum)

## CSC[C@H](CCF)C(F)(F)F, C6H10F4S

Rotational constants (GHz): 1.062, 0.697, 0.517

21
C6H10F4S
H 0.94 0.79 -1.37
H 2.26 0.24 -0.35
C -2.62 0.11 -0.98
C 0.97 -1.17 1.39
F 1.95 -1.94 0.92
C 1.24 0.63 -0.34
H 1.91 2.67 -0.14
H -0.89 -2.12 -0.22
H 0.50 -1.87 -1.27
H -2.26 0.95 -0.38
F 1.52 -0.36 2.31
C 0.29 -0.38 0.29
C 1.24 1.97 0.35
F 0.11 -1.97 2.04
C -0.30 -1.36 -0.73
H -3.39 0.47 -1.66
H -3.05 -0.65 -0.33
H 1.50 1.90 1.41
H -0.53 0.15 0.78
F -0.05 2.51 0.28
S -1.32 -0.59 -2.00

## C=C[C@H](O/C=C\O)c1ccccc1, C11H12O2

Rotational constants (GHz): 1.297, 0.494, 0.413

25
C11H12O2
C -0.82 0.47 -0.54
H 1.03 0.05 -2.58
C 2.18 -2.50 0.28
C 0.22 -0.58 -0.22
C 0.95 -2.88 -0.26
C -2.07 1.91 2.42
H 0.43 1.43 -3.66
H 2.93 -3.25 0.48
C 1.45 -0.20 0.32
O -2.32 3.19 2.04
O -0.88 1.48 0.47
H 0.75 -3.92 -0.48
C -1.39 1.05 1.67
C 2.42 -1.16 0.57
H -1.81 -0.02 -0.59
H 1.63 0.84 0.54
H -1.27 2.01 -2.02
H 3.37 -0.87 0.99
C 0.34 0.87 -2.74
H -0.98 -2.21 -0.92
C -0.03 -1.92 -0.50
C -0.59 1.19 -1.84
H -1.93 3.31 1.17
H -2.45 1.66 3.39
H -1.17 0.04 1.98